## Geometry, calculated (gas phase, Å, at the energy minimum)

22
C8H12F2
C -0.9963 -1.1596 -2.3919
H 0.4777 3.1735 1.7798
C 0.4524 -0.7673 -0.3952
C -0.6644 -0.4835 -1.2820
H -1.2923 0.3582 -1.0221
H -0.8184 1.3672 0.6675
C -0.2788 -2.3430 -2.9287
H -1.1753 -0.0601 2.6679
H -1.8535 -0.8567 -2.9785
C 0.9784 2.3113 1.3398
F 0.1509 -2.0867 -4.1974
H 1.6181 -0.3983 1.2863
H -0.9794 1.6347 3.1326
H 0.3540 0.4999 3.3461
H 1.3222 2.5828 0.3429
F -1.1376 -3.3982 -3.0231
H 1.8548 2.0843 1.9492
C 0.0366 1.1088 1.2924
H 1.0956 -1.5997 -0.6470
C -0.4759 0.7741 2.6927
H 0.5799 -2.6669 -2.3479
C 0.7513 -0.0750 0.7165
SMILES: CC(C)/C=C\C=C/C(F)F

22
C8H12F2
H 3.4656 -0.0684 -0.7488
H 0.9154 -2.7261 -0.1189
C 0.6304 -0.3178 1.1638
F -3.6787 2.7803 -1.1860
C 1.8239 -2.1335 -0.0242
F -4.5035 0.7674 -1.2956
H 1.0653 -0.5458 2.1330
H -3.1104 1.2581 0.9504
C 2.8018 0.1763 0.0802
C -0.6050 0.2063 1.1497
H 3.3289 -0.0442 1.0099
C 1.5113 -0.6377 -0.0044
C -1.3582 0.5797 -0.0340
H -1.1025 0.3740 2.0978
H -2.7705 1.2810 -2.1301
C -2.5935 1.0920 0.0134
H 1.0027 -0.3811 -0.9344
H 2.4842 -2.3765 -0.8565
C -3.3336 1.4621 -1.2156
H 2.5967 1.2455 0.0547
H 2.3252 -2.4285 0.8991
H -0.8955 0.4368 -1.0035
SMILES: CC(C)/C=C\C=C\C(F)F

24
C9H14O
H -0.5320 -2.3710 -1.3465
C 0.4471 -2.3717 -0.8604
C 1.5253 -2.5271 -1.9317
H 1.4141 -3.4760 -2.4563
C -0.3051 -0.0910 -0.1047
C -1.0268 2.1445 0.6381
H 0.1057 3.4861 1.9224
C -0.8181 3.4064 1.3600
H 2.5173 -2.5101 -1.4765
H -1.9706 2.0391 0.1138
H -2.0949 4.6283 0.0451
O -1.9636 3.9377 2.0484
H 0.8104 1.2795 1.1558
H -0.2798 -3.4555 0.8770
H 1.5448 -0.9325 0.3977
H 0.3869 -4.4891 -0.3941
H -0.9894 5.5980 1.1479
H 1.4658 -3.5527 0.6401
H -1.2428 -0.2194 -0.6371
H 1.4751 -1.7203 -2.6611
C -1.4585 4.6493 0.9214
C 0.6077 -1.0707 -0.1382
C -0.1222 1.1561 0.6135
C 0.5035 -3.5379 0.1254
SMILES: CC(C)/C=C/C=C/[C@H]1CO1

24
C9H14O
H 2.6640 -1.1337 2.3745
H -1.2010 -2.0094 0.6240
C -0.8369 3.4314 -2.5164
H 1.5246 0.1905 2.1380
H 0.4959 -3.8384 0.9700
H -2.4190 -0.5099 -0.7591
C -0.9020 2.5426 -1.3521
C -1.6435 0.2439 -0.6831
H -0.0208 2.4818 -0.7271
C -1.8333 1.4041 -1.3326
C 0.7577 -1.7691 1.5929
C 1.8805 -0.7512 1.7217
C 1.2910 -3.0981 1.0562
H 2.3276 -0.5463 0.7475
C -0.3863 -1.2993 0.7435
C -0.4887 -0.1150 0.1234
O -1.5205 3.8422 -1.3366
H -1.4749 3.2251 -3.3671
H 0.0810 3.9656 -2.7263
H 2.0582 -3.4994 1.7180
H 0.3095 0.6085 0.2240
H -2.7472 1.5535 -1.8947
H 0.3535 -1.9608 2.5933
H 1.7307 -2.9586 0.0679
SMILES: CC(C)/C=C/C=C\[C@H]1CO1

24
C9H14O
H -2.8570 2.3115 1.4801
C 1.2223 -3.4657 -2.6754
H 1.0602 -1.2448 0.7260
H -2.6987 0.6164 0.9970
C -0.2094 2.8315 1.9504
H 0.6072 -0.8153 -3.0333
H 1.3370 -4.4792 -2.3127
H 1.7534 -2.5816 -0.7499
C 1.4481 -2.3424 -1.7596
C -0.8086 1.6774 1.1497
C 0.3555 -0.1975 -1.0436
C 0.0135 0.4384 1.3377
H -0.1431 0.7018 -1.3797
C 0.5072 -0.3768 0.3911
O 2.4248 -2.7072 -2.7512
C -2.2493 1.4129 1.5883
H 0.5428 -3.3294 -3.5078
H -0.8176 1.9579 0.0958
H 0.2005 0.1714 2.3742
C 0.7721 -1.0562 -1.9898
H 0.8031 3.0586 1.6198
H -2.2781 1.1117 2.6369
H -0.1693 2.5757 3.0107
H -0.8165 3.7306 1.8454
SMILES: CC(C)/C=C\C=C/[C@H]1CO1

23
C9H13N
H 1.3999 -2.4612 1.6793
C 0.6118 -0.0664 0.6038
C 1.9887 -1.6000 1.9914
H 2.4332 -0.9418 -0.0011
H 2.4547 1.1125 2.2607
N -4.5535 1.6777 -0.2884
H 1.5539 -1.2094 2.9130
H 0.5577 -0.6157 -1.4202
C -1.3401 0.2803 -0.8486
C -1.9370 0.1768 -2.0411
C 2.0046 -0.5193 0.9115
C -4.0253 1.2158 -1.2067
H 3.0013 -1.9359 2.2146
H -1.8796 0.7223 -0.0171
C 2.8652 0.6625 1.3552
H -1.4022 -0.2641 -2.8743
C -3.3363 0.6291 -2.3548
H -3.3255 1.3694 -3.1571
H -3.9344 -0.2092 -2.7168
C 0.0155 -0.1721 -0.5905
H 0.0581 0.3799 1.4271
H 2.9072 1.4318 0.5857
H 3.8821 0.3371 1.5745
SMILES: CC(C)/C=C/C=C/CC#N